Bond strengths (calculated, isolated molecules, 298.15 K, ±3 kJ/mol)

O=C(CC(F)(F)F)Nc1cccc(O)c1:

bond,radicals formed,bond dissociation enthalpy (kJ/mol)
C-N,O=[C]CC(F)(F)F + [NH]c1cccc(O)c1,355.9
C-C,O=[C]Nc1cccc(O)c1 + [CH2]C(F)(F)F,366.4
O-H,[O]c1cccc(NC(=O)CC(F)(F)F)c1 + [H] (hydrogen atom),371.9
C-C,[CH2]C(=O)Nc1cccc(O)c1 + F[C](F)F,393.8
N-H,O=C(CC(F)(F)F)[N]c1cccc(O)c1 + [H] (hydrogen atom),404.2
C-H,O=C([CH]C(F)(F)F)Nc1cccc(O)c1 + [H] (hydrogen atom),420.7
C-N,[NH]C(=O)CC(F)(F)F + Oc1c[c]ccc1,469.4
C-O,O=C(CC(F)(F)F)Nc1c[c]ccc1 + [OH] (hydroxyl radical),469.8
C-H,O=C(CC(F)(F)F)Nc1c[c]cc(O)c1 + [H] (hydrogen atom),473.1
C-H,O=C(CC(F)(F)F)Nc1[c]c(O)ccc1 + [H] (hydrogen atom),475.7
C-H,O=C(CC(F)(F)F)Nc1[c]ccc(O)c1 + [H] (hydrogen atom),478.5
C-H,O=C(CC(F)(F)F)Nc1cc[c]c(O)c1 + [H] (hydrogen atom),480.3
C-F,O=C(C[C](F)F)Nc1cccc(O)c1 + [F] (fluorine atom),530.8

O=C(CC(F)(F)F)Nc1cccc(S)c1:

bond,radicals formed,bond dissociation enthalpy (kJ/mol)
S-H,O=C(CC(F)(F)F)Nc1cccc([S])c1 + [H] (hydrogen atom),339.2
C-N,O=[C]CC(F)(F)F + [NH]c1cccc(S)c1,355.9
C-C,O=[C]Nc1cccc(S)c1 + [CH2]C(F)(F)F,366.5
C-S,O=C(CC(F)(F)F)Nc1c[c]ccc1 + [SH] (sulfanyl radical),368.3
C-C,[CH2]C(=O)Nc1cccc(S)c1 + F[C](F)F,393.9
N-H,O=C(CC(F)(F)F)[N]c1cccc(S)c1 + [H] (hydrogen atom),405.3
C-H,O=C([CH]C(F)(F)F)Nc1cccc(S)c1 + [H] (hydrogen atom),417.4
C-N,[NH]C(=O)CC(F)(F)F + Sc1c[c]ccc1,467.1
C-H,O=C(CC(F)(F)F)Nc1c[c]cc(S)c1 + [H] (hydrogen atom),473.1
C-H,O=C(CC(F)(F)F)Nc1[c]c(S)ccc1 + [H] (hydrogen atom),473.4
C-H,O=C(CC(F)(F)F)Nc1cc[c]c(S)c1 + [H] (hydrogen atom),477.0
C-H,O=C(CC(F)(F)F)Nc1[c]ccc(S)c1 + [H] (hydrogen atom),477.0
C-F,O=C(C[C](F)F)Nc1cccc(S)c1 + [F] (fluorine atom),528.5

O=C(CC(F)(F)F)Nc1cccc([N+](=O)[O-])c1:

bond,radicals formed,bond dissociation enthalpy (kJ/mol)
C-N,O=C(CC(F)(F)F)Nc1c[c]ccc1 + O=[N+][O-],305.7
C-N,O=[C]CC(F)(F)F + [NH]c1cccc([N+](=O)[O-])c1,358.2
C-C,O=[C]Nc1cccc([N+](=O)[O-])c1 + [CH2]C(F)(F)F,367.3
C-C,[CH2]C(=O)Nc1cccc([N+](=O)[O-])c1 + F[C](F)F,392.3
N-H,O=C(CC(F)(F)F)[N]c1cccc([N+](=O)[O-])c1 + [H] (hydrogen atom),417.4
C-H,O=C([CH]C(F)(F)F)Nc1cccc([N+](=O)[O-])c1 + [H] (hydrogen atom),418.3
C-N,[NH]C(=O)CC(F)(F)F + O=[N+]([O-])c1c[c]ccc1,467.2
C-H,O=C(CC(F)(F)F)Nc1c[c]cc([N+](=O)[O-])c1 + [H] (hydrogen atom),475.1
C-H,O=C(CC(F)(F)F)Nc1[c]ccc([N+](=O)[O-])c1 + [H] (hydrogen atom),478.6
C-H,O=C(CC(F)(F)F)Nc1[c]c([N+](=O)[O-])ccc1 + [H] (hydrogen atom),486.2
C-H,O=C(CC(F)(F)F)Nc1cc[c]c([N+](=O)[O-])c1 + [H] (hydrogen atom),486.9
C-F,O=C(C[C](F)F)Nc1cccc([N+](=O)[O-])c1 + [F] (fluorine atom),528.3

O=C(CC(F)(F)F)Nc1ccccc1:

bond,radicals formed,bond dissociation enthalpy (kJ/mol)
C-N,O=[C]CC(F)(F)F + [NH]c1ccccc1,354.1
C-C,O=[C]Nc1ccccc1 + [CH2]C(F)(F)F,365.6
C-C,[CH2]C(=O)Nc1ccccc1 + F[C](F)F,394.6
N-H,O=C(CC(F)(F)F)[N]c1ccccc1 + [H] (hydrogen atom),403.6
C-H,O=C([CH]C(F)(F)F)Nc1ccccc1 + [H] (hydrogen atom),417.4
C-N,[NH]C(=O)CC(F)(F)F + [c]1ccccc1 (phenyl radical),465.9
C-H,O=C(CC(F)(F)F)Nc1c[c]ccc1 + [H] (hydrogen atom),471.7
C-H,O=C(CC(F)(F)F)Nc1[c]cccc1 + [H] (hydrogen atom),473.7
C-H,O=C(CC(F)(F)F)Nc1cc[c]cc1 + [H] (hydrogen atom),475.0
C-F,O=C(C[C](F)F)Nc1ccccc1 + [F] (fluorine atom),528.6

O=C(CC1CC1)Nc1cccc(Br)c1:

bond,radicals formed,bond dissociation enthalpy (kJ/mol)
C-Br,O=C(CC1CC1)Nc1c[c]ccc1 + [Br] (bromine atom),343.3
C-N,O=[C]CC1CC1 + [NH]c1cccc(Br)c1,355.1
C-C,O=[C]Nc1cccc(Br)c1 + [CH2]C1CC1,359.3
C-H,O=C([CH]C1CC1)Nc1cccc(Br)c1 + [H] (hydrogen atom),381.2
C-C,[CH2]C(=O)Nc1cccc(Br)c1 + [CH]1CC1,400.3
N-H,O=C(CC1CC1)[N]c1cccc(Br)c1 + [H] (hydrogen atom),410.6
C-H,O=C(C[C]1CC1)Nc1cccc(Br)c1 + [H] (hydrogen atom),444.8
C-H,O=C(CC1[CH]C1)Nc1cccc(Br)c1 + [H] (hydrogen atom),456.5
C-N,[NH]C(=O)CC1CC1 + Brc1c[c]ccc1,465.0
C-H,O=C(CC1CC1)Nc1c[c]cc(Br)c1 + [H] (hydrogen atom),471.3
C-H,O=C(CC1CC1)Nc1[c]ccc(Br)c1 + [H] (hydrogen atom),476.1
C-H,O=C(CC1CC1)Nc1[c]c(Br)ccc1 + [H] (hydrogen atom),478.4
C-H,O=C(CC1CC1)Nc1cc[c]c(Br)c1 + [H] (hydrogen atom),480.1

O=C(CC1CC1)Nc1cccc(C2CC2)c1:

bond,radicals formed,bond dissociation enthalpy (kJ/mol)
C-N,O=[C]CC1CC1 + [NH]c1cccc(C2CC2)c1,349.0
C-C,O=[C]Nc1cccc(C2CC2)c1 + [CH2]C1CC1,351.5
C-H,O=C([CH]C1CC1)Nc1cccc(C2CC2)c1 + [H] (hydrogen atom),375.6
C-C,[CH2]C(=O)Nc1cccc(C2CC2)c1 + [CH]1CC1,395.6
N-H,O=C(CC1CC1)[N]c1cccc(C2CC2)c1 + [H] (hydrogen atom),402.4
C-H,O=C(CC1CC1)Nc1cccc([C]2CC2)c1 + [H] (hydrogen atom),406.8
C-H,O=C(C[C]1CC1)Nc1cccc(C2CC2)c1 + [H] (hydrogen atom),440.8
C-H,O=C(CC1[CH]C1)Nc1cccc(C2CC2)c1 + [H] (hydrogen atom),453.4
C-H,O=C(CC1CC1)Nc1cccc(C2[CH]C2)c1 + [H] (hydrogen atom),455.0
C-N,[NH]C(=O)CC1CC1 + [c]1cccc(C2CC2)c1,461.0
C-C,O=C(CC1CC1)Nc1c[c]ccc1 + [CH]1CC1,467.7
C-H,O=C(CC1CC1)Nc1[c]c(C2CC2)ccc1 + [H] (hydrogen atom),470.3
C-H,O=C(CC1CC1)Nc1c[c]cc(C2CC2)c1 + [H] (hydrogen atom),470.9
C-H,O=C(CC1CC1)Nc1cc[c]c(C2CC2)c1 + [H] (hydrogen atom),473.8
C-H,O=C(CC1CC1)Nc1[c]ccc(C2CC2)c1 + [H] (hydrogen atom),474.3

O=C(CC1CC1)Nc1cccc(CO)c1:

bond,radicals formed,bond dissociation enthalpy (kJ/mol)
C-O,[CH2]c1cccc(NC(=O)CC2CC2)c1 + [OH] (hydroxyl radical),342.0
C-H,O=C(CC1CC1)Nc1cccc([CH]O)c1 + [H] (hydrogen atom),348.6
C-N,O=[C]CC1CC1 + [NH]c1cccc(CO)c1,353.3
C-C,O=[C]Nc1cccc(CO)c1 + [CH2]C1CC1,357.4
C-H,O=C([CH]C1CC1)Nc1cccc(CO)c1 + [H] (hydrogen atom),381.0
C-C,[CH2]C(=O)Nc1cccc(CO)c1 + [CH]1CC1,399.5
N-H,O=C(CC1CC1)[N]c1cccc(CO)c1 + [H] (hydrogen atom),407.5
C-C,O=C(CC1CC1)Nc1c[c]ccc1 + [CH2]O,415.6
O-H,[O]Cc1cccc(NC(=O)CC2CC2)c1 + [H] (hydrogen atom),438.1
C-H,O=C(C[C]1CC1)Nc1cccc(CO)c1 + [H] (hydrogen atom),444.5
C-H,O=C(CC1[CH]C1)Nc1cccc(CO)c1 + [H] (hydrogen atom),456.6
C-N,[NH]C(=O)CC1CC1 + OCc1c[c]ccc1,465.5
C-H,O=C(CC1CC1)Nc1c[c]cc(CO)c1 + [H] (hydrogen atom),470.9
C-H,O=C(CC1CC1)Nc1cc[c]c(CO)c1 + [H] (hydrogen atom),474.3
C-H,O=C(CC1CC1)Nc1[c]ccc(CO)c1 + [H] (hydrogen atom),475.4
C-H,O=C(CC1CC1)Nc1[c]c(CO)ccc1 + [H] (hydrogen atom),476.4

O=C(CC1CC1)Nc1cccc(F)c1:

bond,radicals formed,bond dissociation enthalpy (kJ/mol)
C-N,O=[C]CC1CC1 + [NH]c1cccc(F)c1,355.3
C-C,O=[C]Nc1cccc(F)c1 + [CH2]C1CC1,359.1
C-H,O=C([CH]C1CC1)Nc1cccc(F)c1 + [H] (hydrogen atom),381.0
C-C,[CH2]C(=O)Nc1cccc(F)c1 + [CH]1CC1,400.0
N-H,O=C(CC1CC1)[N]c1cccc(F)c1 + [H] (hydrogen atom),410.5
C-H,O=C(C[C]1CC1)Nc1cccc(F)c1 + [H] (hydrogen atom),444.7
C-H,O=C(CC1[CH]C1)Nc1cccc(F)c1 + [H] (hydrogen atom),456.1
C-N,[NH]C(=O)CC1CC1 + Fc1c[c]ccc1,465.9
C-H,O=C(CC1CC1)Nc1c[c]cc(F)c1 + [H] (hydrogen atom),473.3
C-H,O=C(CC1CC1)Nc1[c]ccc(F)c1 + [H] (hydrogen atom),477.1
C-H,O=C(CC1CC1)Nc1[c]c(F)ccc1 + [H] (hydrogen atom),483.7
C-H,O=C(CC1CC1)Nc1cc[c]c(F)c1 + [H] (hydrogen atom),485.0
C-F,O=C(CC1CC1)Nc1c[c]ccc1 + [F] (fluorine atom),529.7